Calculated positions (Å) and forces (eV/Å, ±0.009), a distorted molecule. Atoms in the order of the SMILES, hydrogens last

CS(=O)(=O)Oc1cccc(Cc2ccccc2)c1:

Energy above the relaxed shape: 3.898 eV

C1: at (0.426, -2.912, -0.336); force (0.025, 0.161, 0.129)
S2: at (2.156, -2.957, -0.016); force (-0.054, -1.852, -0.554)
O3: at (2.848, -2.621, -1.213); force (-0.004, 0.109, 0.199)
O4: at (2.471, -4.131, 0.714); force (-0.112, 0.000, -0.030)
O5: at (2.334, -1.773, 1.044); force (1.710, -4.911, 1.114)
C6: at (2.562, -0.654, 0.509); force (-13.715, 4.579, 4.980)
C7: at (3.261, 0.158, -0.071); force (8.156, 1.603, -4.012)
C8: at (3.101, 1.479, -0.466); force (-1.559, 1.939, -0.042)
C9: at (1.913, 2.159, -0.208); force (1.922, -0.119, -0.759)
C10: at (0.865, 1.532, 0.460); force (-0.682, -2.291, 1.102)
C11: at (-0.439, 2.245, 0.734); force (-0.074, 0.050, 0.019)
C12: at (-1.628, 1.437, 0.278); force (-0.004, 0.033, 0.034)
C13: at (-2.486, 0.838, 1.197); force (0.010, 0.015, -0.041)
C14: at (-3.551, 0.050, 0.768); force (-0.006, -0.008, -0.003)
C15: at (-3.770, -0.144, -0.590); force (0.008, -0.012, 0.005)
C16: at (-2.919, 0.454, -1.517); force (0.002, 0.010, -0.033)
C17: at (-1.856, 1.236, -1.085); force (-0.020, -0.003, 0.005)
C18: at (1.026, 0.208, 0.866); force (2.906, 0.159, -1.358)
H19: at (0.166, -1.946, -0.759); force (0.008, 0.041, 0.022)
H20: at (-0.102, -3.095, 0.596); force (-0.001, 0.005, -0.010)
H21: at (0.229, -3.705, -1.052); force (0.058, -0.020, 0.007)
H22: at (4.164, -0.396, -0.275); force (1.371, 0.713, -0.852)
H23: at (3.905, 1.979, -0.987); force (-0.019, -0.120, 0.047)
H24: at (1.800, 3.184, -0.531); force (0.060, 0.040, -0.027)
H25: at (-0.528, 2.445, 1.803); force (-0.001, 0.029, -0.023)
H26: at (-0.427, 3.212, 0.229); force (-0.032, 0.047, -0.029)
H27: at (-2.319, 0.988, 2.256); force (0.002, 0.006, 0.017)
H28: at (-4.208, -0.409, 1.493); force (0.001, 0.005, -0.001)
H29: at (-4.597, -0.754, -0.926); force (-0.008, 0.002, -0.001)
H30: at (-3.087, 0.313, -2.576); force (0.002, -0.002, 0.020)
H31: at (-1.191, 1.693, -1.807); force (-0.006, -0.010, 0.003)
H32: at (0.231, -0.314, 1.383); force (0.053, -0.198, 0.074)